Isomers of C5H11ClN2O, computed (isolated molecules, 298.15 K, machine-learned potential, ±0.8 kJ/mol):

isomer: ΔH relative to the lowest isomer listed (kJ/mol)
CN[C@H]1CN[C@H](Cl)[C@H]1O: 0.0
CN[C@H]1CN[C@@H](Cl)[C@H]1O: 1.0
CN[C@H]1CN[C@H](Cl)[C@@H]1O: 1.7
CN[C@H]1CN[C@@H](Cl)[C@@H]1O: 12.9